## Electron affinities of radicals, computed (gas phase, 298.15 K, ±0.6 kcal/mol)

radical: anion | electron affinity (kcal/mol)
- [CH2]C(=O)NC(CO)C(=O)NCN(C)C: [CH2-]C(=O)NC(CO)C(=O)NCN(C)C | 47.6
- CC(=O)[N]C(CO)C(=O)NCN(C)C: CC(=O)[N-]C(CO)C(=O)NCN(C)C | 80.3
- CC(=O)N[C](CO)C(=O)NCN(C)C: CC(=O)N[C-](CO)C(=O)NCN(C)C | 45.7
- CC(=O)NC(CO)C(=O)[N]CN(C)C: CC(=O)NC(CO)C(=O)[N-]CN(C)C | 81.3